## Bond dissociation enthalpies, computed (isolated molecules, 298.15 K, from a machine-learned potential, ±0.4 kcal/mol)

### CCC(Br)C(=O)OC

bond: radicals formed | bond dissociation enthalpy (kcal/mol)
C-Br: CC[CH]C(=O)OC + bromine atom, [Br] | 62.5
C-C: ethyl radical, [CH2]C + COC(=O)[CH]Br | 84.0
C-C: methyl radical, [CH3] + [CH2]C(Br)C(=O)OC | 88.0
C-O: CCC(Br)C([O])=O + methyl radical, [CH3] | 88.5
C-C: CC[CH]Br + CO[C]=O | 89.7
C-H: CC[C](Br)C(=O)OC + hydrogen atom, [H] | 91.2
C-H: C[CH]C(Br)C(=O)OC + hydrogen atom, [H] | 95.5
C-O: CCC(Br)[C]=O + methoxy radical, C[O] | 99.2
C-H: [CH2]OC(=O)C(Br)CC + hydrogen atom, [H] | 99.7
C-H: [CH2]CC(Br)C(=O)OC + hydrogen atom, [H] | 101.6

### CCC(Br)C(C)=O

C-Br: CC[CH]C(C)=O + bromine atom, [Br] | 61.8
C-C: CC[CH]Br + acetyl radical, C[C]=O | 80.9
C-C: ethyl radical, [CH2]C + CC(=O)[CH]Br | 81.4
C-C: CCC(Br)[C]=O + methyl radical, [CH3] | 84.7
C-C: methyl radical, [CH3] + [CH2]C(Br)C(C)=O | 88.1
C-H: CC[C](Br)C(C)=O + hydrogen atom, [H] | 88.3
C-H: C[CH]C(Br)C(C)=O + hydrogen atom, [H] | 95.2
C-H: [CH2]C(=O)C(Br)CC + hydrogen atom, [H] | 96.1
C-H: [CH2]CC(Br)C(C)=O + hydrogen atom, [H] | 101.4

### CCC(Br)C(C)C

C-Br: CC[CH]C(C)C + bromine atom, [Br] | 72.1
C-C: C[CH]C(Br)CC + methyl radical, [CH3] | 84.9
C-C: CC[CH]Br + isopropyl radical, C[CH]C | 87.5
C-C: methyl radical, [CH3] + [CH2]C(Br)C(C)C | 87.9
C-C: ethyl radical, [CH2]C + CC(C)[CH]Br | 88.5
C-H: CCC(Br)[C](C)C + hydrogen atom, [H] | 92.6
C-H: C[CH]C(Br)C(C)C + hydrogen atom, [H] | 95.8
C-H: CC[C](Br)C(C)C + hydrogen atom, [H] | 97.3
C-H: [CH2]CC(Br)C(C)C + hydrogen atom, [H] | 101.9
C-H: [CH2]C(C)C(Br)CC + hydrogen atom, [H] | 101.9

### CCC(Br)C(F)(F)F

C-Br: CC[CH]C(F)(F)F + bromine atom, [Br] | 68.3
C-C: methyl radical, [CH3] + [CH2]C(Br)C(F)(F)F | 89.2
C-C: ethyl radical, [CH2]C + FC(F)(F)[CH]Br | 90.8
C-C: CC[CH]Br + F[C](F)F | 95.6
C-H: C[CH]C(Br)C(F)(F)F + hydrogen atom, [H] | 96.9
C-H: CC[C](Br)C(F)(F)F + hydrogen atom, [H] | 98.6
C-H: [CH2]CC(Br)C(F)(F)F + hydrogen atom, [H] | 102.2
C-F: CCC(Br)[C](F)F + fluorine atom, [F] | 123.9